Calculated bond dissociation enthalpies (isolated molecules, 298.15 K, from a machine-learned potential, ±0.4 kcal/mol):

**COC(=O)OCC#N**

| bond | radicals formed | bond dissociation enthalpy (kcal/mol) |
| --- | --- | --- |
| C-O | methyl radical, [CH3] + N#CCOC([O])=O | 90.4 |
| C-O | methoxy radical, C[O] + N#CCO[C]=O | 104.2 |
| C-O | CO[C]=O + N#CC[O] | 102.2 |
| C-O | COC([O])=O + [CH2]C#N | 76.4 |
| C-C | [CH2]OC(=O)OC + [C]#N | 114.2 |
| C-H | [CH2]OC(=O)OCC#N + hydrogen atom, [H] | 100.6 |
| C-H | COC(=O)O[CH]C#N + hydrogen atom, [H] | 90.8 |

**O=C(O)C1C2CC21**

| bond | radicals formed | bond dissociation enthalpy (kcal/mol) |
| --- | --- | --- |
| C-O | O=[C]C1C2CC12 + hydroxyl radical, [OH] | 109.5 |
| C-C | O=[C]O + [CH]1C2CC12 | 94.2 |
| O-H | [O]C(=O)C1C2CC21 + hydrogen atom, [H] | 109.9 |
| C-H | O=C(O)[C]1C2CC12 + hydrogen atom, [H] | 97.9 |
| C-H | O=C(O)C1[C]2CC21 + hydrogen atom, [H] | 114.8 |
| C-H | O=C(O)C1C2[CH]C21 + hydrogen atom, [H] | 101.7 |